Computed electron affinities of radicals (gas phase, 298.15 K, ±2 kJ/mol)

| radical | anion | electron affinity (kJ/mol) |
| --- | --- | --- |
| CP(CB([O])O)c1nnc[nH]1 | CP(CB([O-])O)c1nnc[nH]1 | 331.6 |
| CP(CB(O)O)C1=NN=C[N]1 | CP(CB(O)O)c1nnc[n-]1 | 350.8 |